# Bond strengths of COc1cc(Br)[nH]n1, computed (isolated molecules, 298.15 K, ±1.9 kJ/mol)

bond,radicals formed,bond dissociation enthalpy (kJ/mol)
C-O,[CH3] + [O]c1cc(Br)[nH]n1,276.4
C-O,C[O] + Brc1c[c]n[nH]1,451.5
C-Br,COc1c[c][nH]n1 + [Br],359.2
C-H,[CH2]Oc1cc(Br)[nH]n1 + [H],413.6
C-H,COc1[c]c(Br)[nH]n1 + [H],513.9
N-H,COC1=N[N]C(Br)=C1 + [H],403.1